## Reaction thermochemistry (computed, gas phase, 298.15 K, from a machine-learned potential, ±2 kJ/mol)

reaction: reaction enthalpy (kJ/mol), ΔG (kJ/mol)
C#CCCC(CCl)OC + Cl (hydrogen chloride) ⇌ C#CCCC(C)OC + ClCl (chlorine): 115.8, 113.1
C#CCCC(C)OCCl + Cl (hydrogen chloride) ⇌ C#CCCC(C)OC + ClCl (chlorine): 136.6, 132.3
C#C (acetylene) + CCCC(C)OC ⇌ C#CCCC(C)OC + C (methane): -33.9, -32.5
C=CCCC(C)OC ⇌ C#CCCC(C)OC + [H][H] (hydrogen): 165.0, 128.1
CC(=O)OC(Cl)C(C)Cl + Cl (hydrogen chloride) ⇌ CCC(Cl)OC(C)=O + ClCl (chlorine): 121.6, 118.0
CC (ethane) + CC(=O)OC(C)Cl ⇌ CCC(Cl)OC(C)=O + C (methane): -12.0, -8.8
CC=COC(C)=O + Cl (hydrogen chloride) ⇌ CCC(Cl)OC(C)=O: -64.5, -18.0
CC(=O)OC(Cl)CCCl + Cl (hydrogen chloride) ⇌ CCC(Cl)OC(C)=O + ClCl (chlorine): 116.7, 113.3
C=CC(C)=CF ⇌ C#CC(C)=CF + [H][H] (hydrogen): 177.7, 138.3
C#CC1(C)CC=CCC1F ⇌ C#CC(C)=CF + C=CC=C (1,3-butadiene): 167.9, 103.5
C#CC(C)C(O)F ⇌ C#CC(C)=CF + O (water): 68.8, 19.7
C#CC(C)(Br)CF ⇌ C#CC(C)=CF + Br (hydrogen bromide): 48.9, 2.3
O=C(O)CC=NCBr + O (water) ⇌ O=CCC=NCBr + OO (hydrogen peroxide): 370.8, 365.1
NCN=CCC=O + Br (hydrogen bromide) ⇌ O=CCC=NCBr + N (ammonia): -4.7, -6.8
O=CCCNCBr ⇌ O=CCC=NCBr + [H][H] (hydrogen): 113.7, 74.9
CN=CCC=NCBr + O (water) ⇌ O=CCC=NCBr + CN (methylamine): 24.4, 18.3
OC(Cl)CS ⇌ OC=CS + Cl (hydrogen chloride): 58.2, 12.6
OC(O)CS ⇌ OC=CS + O (water): 60.3, 12.6
OCC(S)Br ⇌ OC=CS + Br (hydrogen bromide): 41.0, -3.9
OC1CC=CCC1S ⇌ OC=CS + C=CC=C (1,3-butadiene): 155.7, 93.1
ClC1(Cl)CCSC1 + Cl (hydrogen chloride) ⇌ ClC1CCSC1 + ClCl (chlorine): 115.3, 112.0
ClC1CSCC1Cl + Cl (hydrogen chloride) ⇌ ClC1CCSC1 + ClCl (chlorine): 122.7, 118.1
C1=CSCC1 + Cl (hydrogen chloride) ⇌ ClC1CCSC1: -56.2, -11.1
O=S1CCC(Cl)C1 + O (water) ⇌ ClC1CCSC1 + OO (hydrogen peroxide): 213.8, 208.7
CC(C)C (isobutane) + CS(N)(=O)=O ⇌ CC(C)CS(N)(=O)=O + C (methane): -10.8, -4.7
CCC (propane) + CCS(N)(=O)=O ⇌ CC(C)CS(N)(=O)=O + C (methane): -14.2, -6.6
CC(C)C(Cl)S(N)(=O)=O + Cl (hydrogen chloride) ⇌ CC(C)CS(N)(=O)=O + ClCl (chlorine): 108.3, 104.4
CC(C)(Cl)CS(N)(=O)=O + Cl (hydrogen chloride) ⇌ CC(C)CS(N)(=O)=O + ClCl (chlorine): 129.4, 124.5
CC1CNc2oc([N+](=O)[O-])nc21 + O (water) ⇌ CC1CNc2ocnc21 + O[N+](=O)[O-] (nitric acid): 90.9, 86.1
CC1c2ncoc2NC1Cl + Cl (hydrogen chloride) ⇌ CC1CNc2ocnc21 + ClCl (chlorine): 135.6, 132.9
CC1(Cl)CNc2ocnc21 + Cl (hydrogen chloride) ⇌ CC1CNc2ocnc21 + ClCl (chlorine): 136.4, 133.4
CC1CNc2oc(Cl)nc21 + Cl (hydrogen chloride) ⇌ CC1CNc2ocnc21 + ClCl (chlorine): 108.1, 106.2
C#CCCCC(Cl)N(C)C + Cl (hydrogen chloride) ⇌ C#CCCCCN(C)C + ClCl (chlorine): 153.7, 151.3
C#C (acetylene) + CCCCCN(C)C ⇌ C#CCCCCN(C)C + C (methane): -32.6, -30.6
C#CC (propyne) + CCCCN(C)C ⇌ C#CCCCCN(C)C + C (methane): -11.6, -4.4
C#CCCC(Cl)CN(C)C + Cl (hydrogen chloride) ⇌ C#CCCCCN(C)C + ClCl (chlorine): 133.8, 131.0
COC(=O)C(Cl)O[N+](=O)[O-] + Cl (hydrogen chloride) ⇌ COC(=O)CO[N+](=O)[O-] + ClCl (chlorine): 96.1, 94.1
CCO[N+](=O)[O-] (ethyl nitrate) + COC=O (methyl formate) ⇌ COC(=O)CO[N+](=O)[O-] + C (methane): -19.5, -10.1
COC(C)=O (methyl acetate) + CO[N+](=O)[O-] (methyl nitrate) ⇌ COC(=O)CO[N+](=O)[O-] + C (methane): -2.3, 9.7
CO (methanol) + O=C(O)CO[N+](=O)[O-] ⇌ COC(=O)CO[N+](=O)[O-] + O (water): -22.9, -17.8
CCC(=O)Br + COC=O (methyl formate) ⇌ COC(=O)CC(=O)Br + C (methane): -18.6, -9.6
COC(=O)CC(=O)Cl + Br (hydrogen bromide) ⇌ COC(=O)CC(=O)Br + Cl (hydrogen chloride): -3.7, -3.0
CCC(=O)OC + O=CBr ⇌ COC(=O)CC(=O)Br + C (methane): -28.3, -19.2
O=C(Br)CC(=O)OCCl + Cl (hydrogen chloride) ⇌ COC(=O)CC(=O)Br + ClCl (chlorine): 114.9, 112.0
O=[N+]([O-])c1nc(F)c([N+](=O)[O-])o1 + O (water) ⇌ O=[N+]([O-])c1nc(F)co1 + O[N+](=O)[O-] (nitric acid): 67.3, 62.3
Nc1nc(F)co1 + 2 O (water) ⇌ O=[N+]([O-])c1nc(F)co1 + 3 [H][H] (hydrogen): 533.2, 518.8
O=[N+]([O-])c1nc(F)c(Cl)o1 + Cl (hydrogen chloride) ⇌ O=[N+]([O-])c1nc(F)co1 + ClCl (chlorine): 96.2, 94.3